A relaxed molecule: calculated positions (Å); atoms in the order of the SMILES, hydrogens last

N#Cc1ccc(NC(=S)Nc2cccs2)cc1:

Double bond: C8=S9
Triple bond: N1#C2
Aromatic bonds: C3:C4, C3:C17, C4:C5, C5:C6, C6:C16, C11:C12, C11:S15, C12:C13, C13:C14, C14:S15, C16:C17

Angles: N1–C2–C3 179°, C2–C3–C4 120°, C2–C3–C17 120°, C4–C3–C17 120°, C3–C4–C5 120°, C4–C5–C6 121°, C5–C6–N7 116°, C5–C6–C16 120°, N7–C6–C16 124°, C6–N7–C8 131°, N7–C8–S9 128°, N7–C8–N10 113°, S9–C8–N10 119°, C8–N10–C11 125°, N10–C11–C12 127°, N10–C11–S15 121°, C12–C11–S15 111°, C11–C12–C13 113°, C12–C13–C14 112°, C13–C14–S15 113°, C11–S15–C14 91°, C6–C16–C17 119°, C3–C17–C16 121°

| atom | x (Å) | y (Å) | z (Å) |
| --- | --- | --- | --- |
| N1 | -4.72 | 4.18 | -1.24 |
| C2 | -3.94 | 3.39 | -0.91 |
| C3 | -2.97 | 2.41 | -0.52 |
| C4 | -1.69 | 2.42 | -1.08 |
| C5 | -0.76 | 1.47 | -0.69 |
| C6 | -1.09 | 0.50 | 0.26 |
| N7 | -0.09 | -0.43 | 0.55 |
| C8 | 0.11 | -1.21 | 1.64 |
| S9 | -0.84 | -1.32 | 3.00 |
| N10 | 1.25 | -1.98 | 1.56 |
| C11 | 2.26 | -1.82 | 0.60 |
| C12 | 2.33 | -2.40 | -0.64 |
| C13 | 3.48 | -2.00 | -1.37 |
| C14 | 4.25 | -1.12 | -0.67 |
| S15 | 3.60 | -0.76 | 0.87 |
| C16 | -2.37 | 0.48 | 0.82 |
| C17 | -3.30 | 1.44 | 0.43 |
| H18 | -1.44 | 3.17 | -1.82 |
| H19 | 0.23 | 1.49 | -1.12 |
| H20 | 0.66 | -0.46 | -0.13 |
| H21 | 1.44 | -2.49 | 2.40 |
| H22 | 1.58 | -3.10 | -1.00 |
| H23 | 3.72 | -2.34 | -2.36 |
| H24 | 5.19 | -0.67 | -0.98 |
| H25 | -2.62 | -0.27 | 1.55 |
| H26 | -4.29 | 1.42 | 0.86 |